**Electron affinities of radicals (computed, gas phase, 298.15 K, ±0.6 kcal/mol)**

{"radical": "O=C[CH]Nc1cccc(C(=O)O)c1", "anion": "O=C[CH-]Nc1cccc(C(=O)O)c1", "electron_affinity_kcal_per_mol": 40.8}
{"radical": "O=CC[N]c1cccc(C(=O)O)c1", "anion": "O=CC[N-]c1cccc(C(=O)O)c1", "electron_affinity_kcal_per_mol": 54.4}
{"radical": "[O]C(=O)c1cccc(NCC=O)c1", "anion": "O=CCNc1cccc(C(=O)[O-])c1", "electron_affinity_kcal_per_mol": 83.6}